Heats of reaction (calculated, gas phase, 298.15 K, ±0.03 eV):

reaction	heat of reaction (eV)
CCC(Cl)c1ccc(OC)cc1 + Br = CCC(Br)c1ccc(OC)cc1 + Cl	-0.091
CCC(Br)c1ccc(OC)c(Cl)c1 + Cl = CCC(Br)c1ccc(OC)cc1 + ClCl	1.194
CCC(N)c1ccc(OC)cc1 + Br = CCC(Br)c1ccc(OC)cc1 + N	-0.208
CCC(Br)c1ccc(OC)cc1Cl + Cl = CCC(Br)c1ccc(OC)cc1 + ClCl	1.262
COc1ccc(C(Br)C(C)Cl)cc1 + Cl = CCC(Br)c1ccc(OC)cc1 + ClCl	1.290
CCC(Br)c1ccc(OC)c([N+](=O)[O-])c1 + O = CCC(Br)c1ccc(OC)cc1 + O[N+](=O)[O-]	1.067
CCCBr + COc1ccc(C)cc1 = CCC(Br)c1ccc(OC)cc1 + C	-0.213
CCC(Br)c1ccc(OC)cc1[N+](=O)[O-] + O = CCC(Br)c1ccc(OC)cc1 + O[N+](=O)[O-]	1.194